**Reaction energies (computed, isolated molecules, 298.15 K, ±1 kcal/mol)**

| reaction | ΔH (kcal/mol) | Gibbs energy of reaction (kcal/mol) | log10 K |
| --- | --- | --- | --- |
| CC(C)COC(=O)c1cccc(N(C)C)c1 + O[N+](=O)[O-] → CC(C)COC(=O)c1cc(N(C)C)ccc1[N+](=O)[O-] + O | -26.6 | -25.4 | 18.6 |
| CC(C)COC(=O)c1cccc(N(C)C)c1 + ClCl → CC(C)COC(=O)c1cc(Cl)cc(N(C)C)c1 + Cl | -29.7 | -29.5 | 21.6 |